Calculated positions (Å), a relaxed molecule. Atoms in the order of the SMILES, hydrogens last

O=c1ccoc(CO)c1

Bonds of each atom but hydrogen, with their lengths:
O1: C2 1.221
C2: O1 1.221, C3 1.463, C9 1.462
C3: C2 1.463, C4 1.339, H10 1.078
C4: C3 1.339, O5 1.356, H11 1.077
O5: C4 1.356, C6 1.358
C6: O5 1.358, C7 1.502, C9 1.342
C7: C6 1.502, O8 1.404, H12 1.089, H13 1.094
O8: C7 1.404, H14 0.959
C9: C2 1.462, C6 1.342, H15 1.078

Positions:
O1 0.549 1.289 2.720
C2 0.415 0.505 1.793
C3 0.777 -0.910 1.880
C4 0.614 -1.722 0.828
O5 0.122 -1.319 -0.370
C6 -0.236 -0.016 -0.501
C7 -0.758 0.244 -1.885
O8 -1.016 1.602 -2.131
C9 -0.123 0.884 0.488
H10 1.180 -1.297 2.802
H11 0.855 -2.772 0.815
H12 -1.703 -0.283 -2.010
H13 -0.052 -0.181 -2.604
H14 -0.182 2.075 -2.148
H15 -0.444 1.900 0.323